Bond lengths and angles (calculated, gas phase, atoms numbered as in the SMILES, hydrogens last)

**C1=C[C@@H](C2CC2)[C@@H](c2ccncc2)CC1**

bond	length (Å)
C1=C2	1.335
C2-C3	1.505
C3-C4	1.514
C4-C5	1.504
C5-C6	1.504
C3-C7	1.545
C7-C8	1.505
C8:C9	1.393
C9:C10	1.388
C10:N11	1.336
N11:C12	1.335
C12:C13	1.390
C7-C14	1.527
C14-C15	1.524
C15-C1	1.501
C6-C4	1.501
C13:C8	1.392
C1-H16	1.083
C2-H17	1.084
C3-H18	1.097
C4-H19	1.083
C5-H20	1.079
C5-H21	1.081
C6-H22	1.080
C6-H23	1.079
C7-H24	1.096
C9-H25	1.083
C10-H26	1.083
C12-H27	1.083
C13-H28	1.081
C14-H29	1.093
C14-H30	1.091
C15-H31	1.091
C15-H32	1.095

angle	value (degrees)
C2-C1-C15	123.4
C1-C2-C3	124.0
C2-C3-C4	110.1
C2-C3-C7	109.9
C4-C3-C7	114.3
C3-C4-C5	118.4
C3-C4-C6	120.3
C5-C4-C6	60.1
C4-C5-C6	59.8
C5-C6-C4	60.1
C3-C7-C8	111.6
C3-C7-C14	110.1
C8-C7-C14	114.4
C7-C8-C9	120.1

**C1=C[C@@H](C2CC2)[C@H](c2ccncc2)CC1**

bond	length (Å)
C1=C2	1.334
C2-C3	1.506
C3-C4	1.511
C4-C5	1.501
C5-C6	1.505
C3-C7	1.537
C7-C8	1.505
C8:C9	1.391
C9:C10	1.390
C10:N11	1.334
N11:C12	1.337
C12:C13	1.388
C7-C14	1.531
C14-C15	1.522
C15-C1	1.500
C6-C4	1.502
C13:C8	1.394
C1-H16	1.083
C2-H17	1.084
C3-H18	1.098
C4-H19	1.084
C5-H20	1.079
C5-H21	1.080
C6-H22	1.081
C6-H23	1.079
C7-H24	1.096
C9-H25	1.082
C10-H26	1.083
C12-H27	1.083
C13-H28	1.082
C14-H29	1.091
C14-H30	1.093
C15-H31	1.091
C15-H32	1.095

angle	value (degrees)
C2-C1-C15	123.1
C1-C2-C3	124.4
C2-C3-C4	109.9
C2-C3-C7	110.9
C4-C3-C7	111.7
C3-C4-C5	120.6
C3-C4-C6	119.3
C5-C4-C6	60.2
C4-C5-C6	60.0
C5-C6-C4	59.9
C3-C7-C8	111.7
C3-C7-C14	110.3
C8-C7-C14	111.8
C7-C8-C9	121.7

**C1=C[C@@H](C2CCC2)[C@@H](C2CC2)CC1**

bond	length (Å)
C1=C2	1.335
C2-C3	1.506
C3-C4	1.526
C4-C5	1.550
C5-C6	1.542
C6-C7	1.542
C3-C8	1.537
C8-C9	1.506
C9-C10	1.500
C10-C11	1.507
C8-C12	1.527
C12-C13	1.523
C13-C1	1.500
C7-C4	1.548
C11-C9	1.501
C1-H14	1.084
C2-H15	1.084
C3-H16	1.097
C4-H17	1.093
C5-H18	1.091
C5-H19	1.088
C6-H20	1.089
C6-H21	1.088
C7-H22	1.088
C7-H23	1.092
C8-H24	1.098
C9-H25	1.082
C10-H26	1.081
C10-H27	1.079
C11-H28	1.081
C11-H29	1.079
C12-H30	1.091
C12-H31	1.094
C13-H32	1.092
C13-H33	1.095

angle	value (degrees)
C2-C1-C13	123.5
C1-C2-C3	124.2
C2-C3-C4	109.6
C2-C3-C8	110.2
C4-C3-C8	115.1
C3-C4-C5	120.6
C3-C4-C7	117.2
C5-C4-C7	87.6
C4-C5-C6	88.4
C5-C6-C7	88.1
C6-C7-C4	88.5
C3-C8-C9	113.5
C3-C8-C12	110.7
C9-C8-C12	111.4

**C1=C[C@@H](C2CCC2)[C@@H](Oc2ccccc2)CC1**

bond	length (Å)
C1=C2	1.334
C2-C3	1.504
C3-C4	1.518
C4-C5	1.545
C5-C6	1.545
C6-C7	1.545
C3-C8	1.526
C8-O9	1.429
O9-C10	1.360
C10:C11	1.394
C11:C12	1.395
C12:C13	1.386
C13:C14	1.394
C14:C15	1.385
C8-C16	1.522
C16-C17	1.525
C17-C1	1.500
C7-C4	1.546
C15:C10	1.397
C1-H18	1.083
C2-H19	1.084
C3-H20	1.098
C4-H21	1.090
C5-H22	1.092
C5-H23	1.088
C6-H24	1.087
C6-H25	1.089
C7-H26	1.088
C7-H27	1.092
C8-H28	1.093
C11-H29	1.079
C12-H30	1.081
C13-H31	1.080
C14-H32	1.081
C15-H33	1.081
C16-H34	1.093
C16-H35	1.090
C17-H36	1.093
C17-H37	1.091

angle	value (degrees)
C2-C1-C17	122.9
C1-C2-C3	123.8
C2-C3-C4	111.4
C2-C3-C8	111.7
C4-C3-C8	111.8
C3-C4-C5	118.7
C3-C4-C7	118.6
C5-C4-C7	88.2
C4-C5-C6	88.1
C5-C6-C7	88.3
C6-C7-C4	88.0
C3-C8-O9	107.1
C3-C8-C16	110.6
O9-C8-C16	110.4

**C1=C[C@@H](C2CCC2)[C@H](Oc2ccccc2)CC1**

bond	length (Å)
C1=C2	1.335
C2-C3	1.506
C3-C4	1.520
C4-C5	1.546
C5-C6	1.544
C6-C7	1.543
C3-C8	1.521
C8-O9	1.425
O9-C10	1.360
C10:C11	1.397
C11:C12	1.385
C12:C13	1.394
C13:C14	1.386
C14:C15	1.395
C8-C16	1.519
C16-C17	1.524
C17-C1	1.501
C7-C4	1.546
C15:C10	1.393
C1-H18	1.083
C2-H19	1.084
C3-H20	1.098
C4-H21	1.094
C5-H22	1.092
C5-H23	1.088
C6-H24	1.089
C6-H25	1.087
C7-H26	1.088
C7-H27	1.090
C8-H28	1.096
C11-H29	1.081
C12-H30	1.081
C13-H31	1.080
C14-H32	1.081
C15-H33	1.079
C16-H34	1.092
C16-H35	1.090
C17-H36	1.095
C17-H37	1.091

angle	value (degrees)
C2-C1-C17	123.0
C1-C2-C3	124.4
C2-C3-C4	110.1
C2-C3-C8	110.1
C4-C3-C8	112.1
C3-C4-C5	118.6
C3-C4-C7	120.3
C5-C4-C7	87.8
C4-C5-C6	88.1
C5-C6-C7	88.0
C6-C7-C4	88.1
C3-C8-O9	106.6
C3-C8-C16	111.1
O9-C8-C16	111.2

**C1=C[C@@H](C2CCC2)[C@@H](c2ccco2)CC1**

bond	length (Å)
C1=C2	1.335
C2-C3	1.505
C3-C4	1.525
C4-C5	1.548
C5-C6	1.543
C6-C7	1.543
C3-C8	1.544
C8-C9	1.487
C9:C10	1.358
C10:C11	1.434
C11:C12	1.353
C12:O13	1.361
C8-C14	1.526
C14-C15	1.523
C15-C1	1.500
C7-C4	1.547
O13:C9	1.365
C1-H16	1.083
C2-H17	1.084
C3-H18	1.096
C4-H19	1.093
C5-H20	1.091
C5-H21	1.088
C6-H22	1.089
C6-H23	1.087
C7-H24	1.088
C7-H25	1.092
C8-H26	1.096
C10-H27	1.075
C11-H28	1.075
C12-H29	1.074
C14-H30	1.091
C14-H31	1.092
C15-H32	1.095
C15-H33	1.092

angle	value (degrees)
C2-C1-C15	123.4
C1-C2-C3	124.3
C2-C3-C4	110.1
C2-C3-C8	109.9
C4-C3-C8	114.1
C3-C4-C5	120.6
C3-C4-C7	117.9
C5-C4-C7	87.7
C4-C5-C6	88.1
C5-C6-C7	88.1
C6-C7-C4	88.2
C3-C8-C9	112.5
C3-C8-C14	110.8
C9-C8-C14	111.3